# Conformers of CCO[C@@]12CCCCCC[C@H]1CNN2, computed (gas phase, atoms numbered as in the SMILES, hydrogens last, ±0.4 kJ/mol)

conformer  shape                               energy above the lowest (kJ/mol)
1          C1-C2-O3-C4 164°; C2-O3-C4-C5 55°   0.0
2          C1-C2-O3-C4 170°; C2-O3-C4-C5 52°   10.9
3          C1-C2-O3-C4 -177°; C2-O3-C4-C5 57°  15.1